Calculated positions (pm), a relaxed molecule. Atoms in the order of the SMILES, hydrogens last

**COC[SiH2][C@@H]1CO1**

atom x y z
C1 234.8 115.5 6.8
O2 137.9 13.0 11.7
C3 34.8 43.7 104.3
Si4 -91.9 -94.9 106.7
C5 -181.1 -101.6 -57.2
C6 -118.1 -52.6 -180.8
O7 -213.0 28.8 -112.7
H8 282.7 128.5 104.3
H9 189.5 210.5 -23.0
H10 309.6 86.4 -66.5
H11 76.6 57.7 204.9
H12 -14.7 137.7 76.8
H13 -27.6 -224.9 134.4
H14 -189.3 -65.2 213.8
H15 -261.5 -173.4 -70.9
H16 -16.0 -17.0 -177.3
H17 -152.6 -92.2 -275.4

Bonds of each atom but hydrogen, with their lengths:
C1: O2 141.1, H8 109.4, H9 109.4, H10 108.7
O2: C1 141.1, C3 141.9
C3: O2 141.9, Si4 187.8, H11 109.8, H12 109.7
Si4: C3 187.8, C5 186.7, H13 147.7, H14 147.8
C5: Si4 186.7, C6 147.1, O7 145.3, H15 108.7
C6: C5 147.1, O7 142.4, H16 108.2, H17 108.2
O7: C5 145.3, C6 142.4

Angles: C1–O2–C3 111°, O2–C3–Si4 110°, C3–Si4–C5 110°, Si4–C5–C6 121°, Si4–C5–O7 114°, C6–C5–O7 58°, C5–C6–O7 60°, C5–O7–C6 62°